Geometry (computed, isolated molecules, Å, at the energy minimum)

16
C5H10O
H -0.9272 -0.9746 -0.7927
C -0.9999 0.1834 1.0181
C 1.0330 -1.0020 0.0927
H 1.2040 0.0840 -1.7706
C -1.5044 1.3164 0.5271
C 1.5689 0.1505 -0.7436
H 1.2520 1.1096 -0.3343
H 1.4664 -0.9638 1.0943
O -1.6604 1.6354 -0.7883
H -0.9380 0.1138 2.0955
C -0.4937 -0.9763 0.2135
H -1.8523 2.1156 1.1639
H -1.3107 0.9197 -1.3250
H 1.3411 -1.9519 -0.3480
H -0.8357 -1.9024 0.6781
H 2.6570 0.1427 -0.7807
SMILES: CCC/C=C\O